# Bond dissociation enthalpies, computed (isolated molecules, 298.15 K, some bonds left out, machine-learned potential, ±0.6 kcal/mol)

## C=CCC=C=CC

| bond | radicals formed | bond dissociation enthalpy (kcal/mol) |
| --- | --- | --- |
| C-C | vinyl radical, [CH]=C + [CH2]C=C=CC | 87.4 |
| C-C | allyl radical, [CH2]C=C + [CH]=C=CC | 64.0 |
| C-C | [CH]=C=CCC=C + methyl radical, [CH3] | 79.6 |
| C-H | [CH]=CCC=C=CC + hydrogen atom, [H] | 111.2 |
| C-H | C=[C]CC=C=CC + hydrogen atom, [H] | 107.8 |
| C-H | C=C[CH]C=C=CC + hydrogen atom, [H] | 78.1 |
| C-H | C=CC[C]=C=CC + hydrogen atom, [H] | 88.2 |
| C-H | C=CCC=C=[C]C + hydrogen atom, [H] | 87.2 |
| C-H | [CH2]C=C=CCC=C + hydrogen atom, [H] | 88.9 |

## CC(=O)OCOC(=O)C(O)N(C)C

| bond | radicals formed | bond dissociation enthalpy (kcal/mol) |
| --- | --- | --- |
| C-C | methyl radical, [CH3] + CN(C)C(O)C(=O)OCO[C]=O | 95.4 |
| C-O | acetyl radical, C[C]=O + CN(C)C(O)C(=O)OC[O] | 95.4 |
| C-O | CC([O])=O + [CH2]OC(=O)C(O)N(C)C | 88.7 |
| C-O | CC(=O)OC[O] + CN(C)C(O)[C]=O | 96.0 |
| C-C | CC(=O)OCO[C]=O + CN(C)[CH]O | 86.2 |
| C-O | CC(=O)OCOC(=O)[CH]N(C)C + hydroxyl radical, [OH] | 78.9 |
| C-N | CC(=O)OCOC(=O)[CH]O + C[N]C | 67.7 |
| C-N | C[N]C(O)C(=O)OCOC(C)=O + methyl radical, [CH3] | 80.4 |
| C-H | [CH2]C(=O)OCOC(=O)C(O)N(C)C + hydrogen atom, [H] | 98.4 |
| C-H | CC(=O)O[CH]OC(=O)C(O)N(C)C + hydrogen atom, [H] | 100.0 |
| C-H | CC(=O)OCOC(=O)[C](O)N(C)C + hydrogen atom, [H] | 79.1 |
| O-H | CC(=O)OCOC(=O)C([O])N(C)C + hydrogen atom, [H] | 108.7 |
| C-H | [CH2]N(C)C(O)C(=O)OCOC(C)=O + hydrogen atom, [H] | 94.3 |

## COC(=O)C1CCN(C#N)C(=O)C1

| bond | radicals formed | bond dissociation enthalpy (kcal/mol) |
| --- | --- | --- |
| C-O | methyl radical, [CH3] + N#CN1CCC(C([O])=O)CC1=O | 89.7 |
| C-O | methoxy radical, C[O] + N#CN1CCC([C]=O)CC1=O | 101.6 |
| C-C | CO[C]=O + N#CN1CC[CH]CC1=O | 91.3 |
| C-N | COC(=O)C1CC[N]C(=O)C1 + [C]#N | 115.1 |
| C-H | [CH2]OC(=O)C1CCN(C#N)C(=O)C1 + hydrogen atom, [H] | 100.0 |
| C-H | COC(=O)[C]1CCN(C#N)C(=O)C1 + hydrogen atom, [H] | 91.6 |
| C-H | COC(=O)C1[CH]CN(C#N)C(=O)C1 + hydrogen atom, [H] | 100.6 |
| C-H | COC(=O)C1C[CH]N(C#N)C(=O)C1 + hydrogen atom, [H] | 94.3 |
| C-H | COC(=O)C1[CH]C(=O)N(C#N)CC1 + hydrogen atom, [H] | 93.5 |